Proton affinities of O=C(O)OCCl (calculated, gas phase, 298.15 K, machine-learned potential, ±0.018 eV):

ion formed	atom	proton affinity (eV)
OC(=[OH+])OCCl	O	8.042
O=C(O)[OH+]CCl	O	7.088
O=C([OH2+])OCCl	O	6.947